# Geometry, calculated (isolated molecules, Å, at the energy minimum)

34
C9H19F3N2Si
H -0.55 -1.56 -1.18
N -2.39 -1.10 -0.39
N -1.57 -0.40 1.77
H 1.91 2.85 -0.83
C -2.17 -1.47 0.98
C -1.44 -0.81 3.15
C -0.33 0.37 -0.24
C 2.37 1.94 -0.45
C -0.96 1.74 -0.34
F -0.76 2.28 -1.56
H 2.36 0.35 -3.28
C -1.16 -0.66 -1.04
H -2.42 -1.04 3.56
H -3.12 -1.74 1.44
H -1.40 -0.28 -2.03
H 0.86 -0.56 -3.21
H 2.62 -1.05 0.65
H 0.82 1.21 -3.27
Si 1.45 0.42 -1.00
F -0.44 2.61 0.54
H 2.41 2.02 0.64
C 2.37 -1.10 -0.41
F -2.29 1.77 -0.15
H 3.31 -1.17 -0.97
H -0.80 -1.70 3.27
H 3.40 1.90 -0.82
H 0.39 -0.99 1.26
H -3.07 -0.34 -0.41
H -1.00 -0.00 3.74
H -1.52 -2.37 0.99
C -0.25 -0.09 1.22
H 1.82 -2.02 -0.59
C 1.35 0.35 -2.86
H 0.21 0.67 1.84
SMILES: CN1CNC[C@](C(F)(F)F)([Si](C)(C)C)C1

25
C9H12FNO2
H -4.65 0.61 -0.64
F 4.47 2.90 2.27
O -2.91 0.10 -1.66
H 2.29 -1.25 1.93
H 1.06 -2.73 0.40
H -0.41 -0.47 -1.80
H -3.77 1.96 -1.36
C -2.07 0.11 -0.62
H 1.56 -1.76 -0.99
C -0.88 -0.78 -0.87
C 1.29 -1.72 0.06
C 0.12 -0.75 0.27
C 2.41 -1.08 0.85
H -1.26 -1.79 -1.03
O -2.25 0.76 0.38
H -4.64 0.81 -2.41
H 0.45 1.09 1.40
C 3.67 2.02 1.77
H 0.57 1.31 -0.34
C 3.01 1.23 1.15
C 0.78 0.62 0.48
H 3.41 -1.41 0.55
H -0.40 -1.02 1.19
C -4.07 0.93 -1.50
N 2.23 0.33 0.52
SMILES: COC(=O)C[C@H]1CCN(C#CF)C1

13
C2H6O3S2
C -0.31 -1.16 1.68
H 1.61 1.35 -0.27
O 0.67 0.56 -2.73
H -1.53 1.64 -0.66
C 0.99 0.46 -0.15
H 1.61 -0.43 -0.21
O -0.90 1.76 -1.39
O -1.00 -0.69 -1.39
H -0.83 -1.19 2.63
H 0.60 -1.76 1.75
S -0.10 0.41 -1.55
H -0.95 -1.52 0.88
S 0.13 0.57 1.42
SMILES: CSCS(=O)(=O)O

25
C10H12ClNO
H -0.95 -4.33 0.67
H -0.86 -2.22 1.97
C 2.00 2.46 0.88
C -1.08 0.33 1.04
H -1.49 -2.09 -2.93
C -1.01 -2.19 0.89
O 1.88 1.88 -1.49
H 1.11 1.35 -1.28
H 2.70 3.59 -0.81
H 2.06 3.31 1.56
C -1.32 -0.93 -1.13
C -1.06 -3.37 0.17
C -1.14 -0.96 0.26
C 0.87 1.58 1.32
H -0.93 0.11 2.10
H -1.41 0.02 -1.63
H 0.94 3.52 -0.66
H -2.03 0.86 0.94
C -1.23 -3.32 -1.20
H 2.93 1.90 0.99
N -0.04 1.20 0.51
C -1.36 -2.10 -1.86
C 1.86 2.94 -0.56
Cl -1.28 -4.79 -2.11
H 0.86 1.26 2.37
SMILES: OCC/C=N/Cc1ccc(Cl)cc1

25
C10H12ClNO
N -0.68 -1.67 -0.49
H 0.45 -0.12 1.61
H 0.77 -0.84 -2.67
Cl 3.61 3.07 -2.30
H -0.38 2.06 0.26
C -1.74 -1.65 1.79
C -0.96 -2.21 0.63
H -1.79 -0.42 -1.68
C 1.38 2.53 -0.87
H -0.55 -3.21 0.78
O -0.16 0.13 2.31
C 0.94 0.11 -2.18
C 0.05 0.53 -1.18
H -1.69 0.16 -0.01
C 2.24 2.10 -1.87
C 0.29 1.73 -0.53
H -2.47 -0.91 1.48
C -0.79 -1.03 2.81
C 2.03 0.89 -2.52
H -0.06 -1.76 3.15
H -1.36 -0.70 3.69
H 2.72 0.57 -3.29
H 1.56 3.47 -0.37
H -2.27 -2.48 2.27
C -1.14 -0.33 -0.81
SMILES: OCC/C=N\Cc1ccc(Cl)cc1

34
C11H18F2OS2
H 0.82 4.41 0.02
F 1.94 2.85 0.54
S -0.69 2.20 -1.05
C 0.82 3.59 0.75
F 0.93 4.13 1.99
H 1.02 -3.51 2.67
C 0.44 -1.25 -2.60
H 1.36 -1.65 -2.18
H -0.80 -2.61 -1.37
C 1.23 -2.61 2.09
C -0.53 -0.62 -0.47
C -0.73 -1.56 -1.67
H -2.48 0.23 -0.52
H -0.27 2.01 2.68
C -1.87 -0.32 0.19
H -1.28 3.38 0.89
H 1.38 0.72 -2.93
H -2.38 -1.26 0.41
H -0.10 -3.15 0.49
H -1.67 -1.30 -2.17
H -0.35 0.65 -3.20
S -1.84 0.56 1.78
C -0.43 2.73 0.67
H 0.31 -1.66 -3.60
C -0.36 1.59 1.68
H 2.15 -2.78 1.52
C 0.08 -2.30 1.17
O 0.44 -1.15 0.43
H 1.39 -1.79 2.78
H 1.14 0.74 -0.57
C 0.19 0.62 -1.10
H 0.50 0.96 1.50
C 0.46 0.27 -2.57
H -0.83 -2.11 1.74
SMILES: CCO[C@]12CCC[C@H]1S[C@H](C(F)F)CSC2